Acidities, calculated (gas phase, 298.15 K, ±2 kJ/mol)

CC(C)(CCN)C(N)=O

ion formed: atom; deprotonation enthalpy (kJ/mol)
CC(C)(CCN)C([NH-])=O: N; 1484

CC(C)(CCN)Cc1ccccc1

CC(C)(CC[NH-])Cc1ccccc1: N; 1621

CC(C)(CCN)S(C)(=O)=O

[CH2-]S(=O)(=O)C(C)(C)CCN: C; 1525
CC(C)(CC[NH-])S(C)(=O)=O: N; 1592

CC(C)(CCO)C(=O)O

CC(C)(CCO)C(=O)[O-]: O; 1398